## Calculated reaction enthalpies from bond strengths (isolated molecules, 298.15 K, bond dissociation enthalpies in kcal/mol, ±0.5 kcal/mol)

COc1cnc(C)nc1 + C -> COC + Cc1ncccn1
Broken: O-C in COc1cnc(C)nc1 101.6, C-H in C 104.7
Formed: O-C in COC 83.5, C-H in Cc1ncccn1 114.6
ΔH = 206.3 - 198.1 = 8.2 kcal/mol

CC(=O)Oc1ncc([N+](=O)[O-])cn1 + C -> COc1ncc([N+](=O)[O-])cn1 + CC=O
Broken: O-C in CC(=O)Oc1ncc([N+](=O)[O-])cn1 89.1, C-H in C 104.7
Formed: O-C in COc1ncc([N+](=O)[O-])cn1 84.4, C-H in CC=O 89.1
ΔH = 193.8 - 173.5 = 20.3 kcal/mol

CCCC(C)(C)C(C)C + [H][H] -> C + CCCC(C)C(C)C
Broken: C-C in CCCC(C)(C)C(C)C 85.3, H-H in [H][H] 104.1
Formed: C-H in C 104.7, C-H in CCCC(C)C(C)C 96.5
ΔH = 189.4 - 201.2 = -11.8 kcal/mol